Bonds broken and formed, computed (isolated molecules, 298.15 K, bond dissociation enthalpies in kcal/mol, from a machine-learned potential, ±0.6 kcal/mol)

C1CCC2(Oc3nnno3)SCCCC2C1 + ClCl → Cl + ClC12CCCCC1(Oc1nnno1)SCCC2; broken H-C in C1CCC2(Oc3nnno3)SCCCC2C1 98.7, Cl-Cl in ClCl 57.8; formed H-Cl in Cl 103.0, C-Cl in ClC12CCCCC1(Oc1nnno1)SCCC2 82.4; ΔH 156.5 - 185.4 = -28.9 kcal/mol

COC(=O)c1cc(C(C)C)no1 + CCl → CC + COC(=O)c1cc(C(C)Cl)no1; broken C-C in COC(=O)c1cc(C(C)C)no1 80.2, C-Cl in CCl 83.6; formed C-C in CC 90.0, C-Cl in COC(=O)c1cc(C(C)Cl)no1 73.9; ΔH 163.8 - 163.9 = -0.1 kcal/mol